# Calculated bond dissociation enthalpy by substituent (gas phase, 298.15 K, ±1.9 kJ/mol)

{"substituent": "vinyl", "molecule": "C=CCC(CN)OC", "product": "C=C[CH]C(CN)OC + [H]", "bond_dissociation_enthalpy_kj_per_mol": 356}
{"substituent": "dimethylamino", "molecule": "COC(CN)CN(C)C", "product": "COC([CH]N(C)C)CN + [H]", "bond_dissociation_enthalpy_kj_per_mol": 379}
{"substituent": "4-aminophenyl", "molecule": "COC(CN)Cc1ccc(N)cc1", "product": "COC([CH]c1ccc(N)cc1)CN + [H]", "bond_dissociation_enthalpy_kj_per_mol": 365}
{"substituent": "carboxy", "molecule": "COC(CN)CC(=O)O", "product": "COC([CH]C(=O)O)CN + [H]", "bond_dissociation_enthalpy_kj_per_mol": 402}
{"substituent": "isopropenyl", "molecule": "C=C(C)CC(CN)OC", "product": "C=C(C)[CH]C(CN)OC + [H]", "bond_dissociation_enthalpy_kj_per_mol": 361}
{"substituent": "H", "molecule": "COC(C)CN", "product": "[CH2]C(CN)OC + [H]", "bond_dissociation_enthalpy_kj_per_mol": 426}
{"substituent": "methylthio", "molecule": "COC(CN)CSC", "product": "COC([CH]SC)CN + [H]", "bond_dissociation_enthalpy_kj_per_mol": 384}

{"substituent": "methyl", "molecule": "C=CCCC(C)C=C", "product": "C=CCC[C](C)C=C + [H]", "bond_dissociation_enthalpy_kj_per_mol": 350}
{"substituent": "hydroxy", "molecule": "C=CCCC(O)C=C", "product": "C=CCC[C](O)C=C + [H]", "bond_dissociation_enthalpy_kj_per_mol": 333}
{"substituent": "H", "molecule": "C=CCCCC=C", "product": "C=C[CH]CCC=C + [H]", "bond_dissociation_enthalpy_kj_per_mol": 359}
{"substituent": "2-furyl", "molecule": "C=CCCC(C=C)c1ccco1", "product": "C=CCC[C](C=C)c1ccco1 + [H]", "bond_dissociation_enthalpy_kj_per_mol": 327}
{"substituent": "ethyl", "molecule": "C=CCCC(C=C)CC", "product": "C=CCC[C](C=C)CC + [H]", "bond_dissociation_enthalpy_kj_per_mol": 354}
{"substituent": "methylsulfonyl", "molecule": "C=CCCC(C=C)S(C)(=O)=O", "product": "C=CCC[C](C=C)S(C)(=O)=O + [H]", "bond_dissociation_enthalpy_kj_per_mol": 357}
{"substituent": "hydroxymethyl", "molecule": "C=CCCC(C=C)CO", "product": "C=CCC[C](C=C)CO + [H]", "bond_dissociation_enthalpy_kj_per_mol": 354}
{"substituent": "phenoxy", "molecule": "C=CCCC(C=C)Oc1ccccc1", "product": "C=CCC[C](C=C)Oc1ccccc1 + [H]", "bond_dissociation_enthalpy_kj_per_mol": 347}
{"substituent": "fluoromethyl", "molecule": "C=CCCC(C=C)CF", "product": "C=CCC[C](C=C)CF + [H]", "bond_dissociation_enthalpy_kj_per_mol": 357}
{"substituent": "trimethylsilyl", "molecule": "C=CCCC(C=C)[Si](C)(C)C", "product": "C=CCC[C](C=C)[Si](C)(C)C + [H]", "bond_dissociation_enthalpy_kj_per_mol": 352}
{"substituent": "methoxy", "molecule": "C=CCCC(C=C)OC", "product": "C=CCC[C](C=C)OC + [H]", "bond_dissociation_enthalpy_kj_per_mol": 348}
{"substituent": "difluoromethyl", "molecule": "C=CCCC(C=C)C(F)F", "product": "C=CCC[C](C=C)C(F)F + [H]", "bond_dissociation_enthalpy_kj_per_mol": 357}

{"substituent": "cyclopropyl", "molecule": "O=C(O)CCCCC1CC1", "product": "[CH2]CCC(=O)O + [CH2]C1CC1", "bond_dissociation_enthalpy_kj_per_mol": 362}
{"substituent": "nitro", "molecule": "O=C(O)CCCC[N+](=O)[O-]", "product": "[CH2]CCC(=O)O + [CH2][N+](=O)[O-]", "bond_dissociation_enthalpy_kj_per_mol": 382}
{"substituent": "cyanomethyl", "molecule": "N#CCCCCCC(=O)O", "product": "[CH2]CC#N + [CH2]CCC(=O)O", "bond_dissociation_enthalpy_kj_per_mol": 382}
{"substituent": "acetoxy", "molecule": "CC(=O)OCCCCC(=O)O", "product": "[CH2]OC(C)=O + [CH2]CCC(=O)O", "bond_dissociation_enthalpy_kj_per_mol": 375}
{"substituent": "carbamoyl", "molecule": "NC(=O)CCCCC(=O)O", "product": "[CH2]C(N)=O + [CH2]CCC(=O)O", "bond_dissociation_enthalpy_kj_per_mol": 364}
{"substituent": "H", "molecule": "CCCCC(=O)O", "product": "[CH3] + [CH2]CCC(=O)O", "bond_dissociation_enthalpy_kj_per_mol": 375}
{"substituent": "4-methylphenyl", "molecule": "Cc1ccc(CCCCC(=O)O)cc1", "product": "[CH2]c1ccc(C)cc1 + [CH2]CCC(=O)O", "bond_dissociation_enthalpy_kj_per_mol": 324}
{"substituent": "hydroxy", "molecule": "O=C(O)CCCCO", "product": "[CH2]CCC(=O)O + [CH2]O", "bond_dissociation_enthalpy_kj_per_mol": 370}
{"substituent": "allyl", "molecule": "C=CCCCCCC(=O)O", "product": "[CH2]CC=C + [CH2]CCC(=O)O", "bond_dissociation_enthalpy_kj_per_mol": 374}